Computed heats of reaction (isolated molecules, 298.15 K, machine-learned potential, ±0.6 kcal/mol):

reaction                                                                         heat of reaction (kcal/mol)  ΔG (kcal/mol)
OCCC1CCCO1 + methane (C) -> CCC1CCCO1 + methanol (CO)                            7.7                          5.3
OCCC1CCCO1 + methane (C) -> CC1CCCO1 + ethanol (CCO)                             4.7                          2.1
OCCC1CCCO1 -> O=CCC1CCCO1 + hydrogen ([H][H])                                    19.0                         9.8
OCCC1CCCO1 + chlorine (ClCl) -> OCCC1CCC(Cl)O1 + hydrogen chloride (Cl)          -34.8                        -33.8
C#CC(C=C)N=C=O + hydrogen chloride (Cl) -> C#CC(CCCl)N=C=O                       -17.1                        -6.5
C#CC(C=C)N=C=O + hydrogen bromide (Br) -> C#CC(N=C=O)C(C)Br                      -20.0                        -9.0
C#CC(C=C)N=C=O + hydrogen ([H][H]) -> C#CC(CC)N=C=O                              -32.8                        -24.1
C#CC(C=C)N=C=O + chlorine (ClCl) -> C#CC(Cl)(C=C)N=C=O + hydrogen chloride (Cl)  -26.6                        -25.8
NC(=O)C1C=CNC=C1 + water (O) -> NC(=O)C1C=CNCC1O                                 -6.1                         6.3
NC(=O)C1C=CNC=C1 + methane (C) -> CC1C=CNC=C1 + formamide (NC=O)                 9.1                          7.0
NC(=O)C1C=CNC=C1 + bromine (BrBr) -> NC(=O)C1C=CNC(Br)C1Br                       -26.3                        -13.9
NC(=O)C1C=CNC=C1 + hydrogen bromide (Br) -> NC(=O)C1C=CNCC1Br                    -10.1                        1.1
C#CCOC(=O)O + methane (C) -> propyne (C#CC) + COC(=O)O                           -0.4                         -1.6
C#CCOC(=O)O + chlorine (ClCl) -> C#CC(Cl)OC(=O)O + hydrogen chloride (Cl)        -26.0                        -25.4
C#CCOC(=O)O + methane (C) -> acetylene (C#C) + CCOC(=O)O                         1.6                          1.6
C#CCOC(=O)O + methylamine (CN) -> C#CCOC(=O)NC + water (O)                       -9.4                         -9.3